# Bond strengths (computed, isolated molecules, 298.15 K, machine-learned potential, ±0.5 kcal/mol)

## ClCSCCc1ccccc1

bond  radicals formed                             bond dissociation enthalpy (kcal/mol)
C-Cl  chlorine atom ([Cl]) + [CH2]SCCc1ccccc1     76.9
C-S   [CH2]Cl + [S]CCc1ccccc1                     72.5
C-S   [S]CCl + [CH2]Cc1ccccc1                     77.0
C-C   [CH2]SCCl + benzyl radical ([CH2]c1ccccc1)  72.6
C-C   [CH2]CSCCl + phenyl radical ([c]1ccccc1)    102.6
C-H   Cl[CH]SCCc1ccccc1 + hydrogen atom ([H])     92.5
C-H   ClCS[CH]Cc1ccccc1 + hydrogen atom ([H])     95.6
C-H   ClCSC[CH]c1ccccc1 + hydrogen atom ([H])     86.8
C-H   ClCSCCc1[c]cccc1 + hydrogen atom ([H])      112.6
C-H   ClCSCCc1c[c]ccc1 + hydrogen atom ([H])      112.7
C-H   ClCSCCc1cc[c]cc1 + hydrogen atom ([H])      113.0

## ClCSCc1ccccc1

bond  radicals formed                          bond dissociation enthalpy (kcal/mol)
C-Cl  chlorine atom ([Cl]) + [CH2]SCc1ccccc1   77.6
C-S   [CH2]Cl + [S]Cc1ccccc1                   74.0
C-S   [S]CCl + benzyl radical ([CH2]c1ccccc1)  65.0
C-C   [CH2]SCCl + phenyl radical ([c]1ccccc1)  98.4
C-H   Cl[CH]SCc1ccccc1 + hydrogen atom ([H])   94.5
C-H   ClCS[CH]c1ccccc1 + hydrogen atom ([H])   86.3
C-H   ClCSCc1[c]cccc1 + hydrogen atom ([H])    113.4
C-H   ClCSCc1c[c]ccc1 + hydrogen atom ([H])    112.8
C-H   ClCSCc1cc[c]cc1 + hydrogen atom ([H])    113.0

## Clc1ccc(CSCOc2ccccc2)cc1

bond  radicals formed                                      bond dissociation enthalpy (kcal/mol)
C-Cl  chlorine atom ([Cl]) + [c]1ccc(CSCOc2ccccc2)cc1      97.4
C-C   Clc1cc[c]cc1 + [CH2]SCOc1ccccc1                      98.9
C-S   [CH2]c1ccc(Cl)cc1 + [S]COc1ccccc1                    63.7
C-S   [S]Cc1ccc(Cl)cc1 + [CH2]Oc1ccccc1                    74.5
C-O   [CH2]SCc1ccc(Cl)cc1 + phenoxy radical ([O]c1ccccc1)  61.0
C-O   [O]CSCc1ccc(Cl)cc1 + phenyl radical ([c]1ccccc1)     100.2
C-H   Clc1[c]cc(CSCOc2ccccc2)cc1 + hydrogen atom ([H])     114.3
C-H   Clc1c[c]c(CSCOc2ccccc2)cc1 + hydrogen atom ([H])     112.9
C-H   Clc1ccc([CH]SCOc2ccccc2)cc1 + hydrogen atom ([H])    85.6
C-H   Clc1ccc(CS[CH]Oc2ccccc2)cc1 + hydrogen atom ([H])    92.7
C-H   Clc1ccc(CSCOc2[c]cccc2)cc1 + hydrogen atom ([H])     111.9
C-H   Clc1ccc(CSCOc2c[c]ccc2)cc1 + hydrogen atom ([H])     112.9
C-H   Clc1ccc(CSCOc2cc[c]cc2)cc1 + hydrogen atom ([H])     113.6